# Bond lengths and angles, computed (isolated molecules, atoms numbered as in the SMILES, hydrogens last)

## COC(=O)[C@@H]1[C@@H](S)[C@@H](N(C)CC(C)C)[C@@](CO)([N+](=O)[O-])C[C@H]1C

bond     length (Å)
C1-O2    1.434
O2-C3    1.338
C3=O4    1.205
C3-C5    1.513
C5-C6    1.533
C6-S7    1.817
C6-C8    1.541
C8-N9    1.455
N9-C10   1.448
N9-C11   1.460
C11-C12  1.528
C12-C13  1.522
C12-C14  1.525
C8-C15   1.549
C15-C16  1.543
C16-O17  1.403
C15-N18  1.520
N18=O19  1.229
N18-O20  1.214
C15-C21  1.521
C21-C22  1.530
C22-C23  1.524
C22-C5   1.538

angle      value (degrees)
C1-O2-C3   114.3
O2-C3-O4   123.9
O2-C3-C5   112.3
O4-C3-C5   123.8
C3-C5-C6   108.3
C3-C5-C22  108.5
C6-C5-C22  111.3
C5-C6-S7   112.9
C5-C6-C8   114.9
S7-C6-C8   112.8
C6-C8-N9   120.4
C6-C8-C15  107.5
N9-C8-C15  111.5
C8-N9-C10  120.3

## COC(=O)[C@@H]1[C@@H](S)[C@@H](N(C)CC(C)C)[C@](CO)([N+](=O)[O-])C[C@@H]1C

bond     length (Å)
C1-O2    1.433
O2-C3    1.340
C3=O4    1.206
C3-C5    1.509
C5-C6    1.528
C6-S7    1.821
C6-C8    1.562
C8-N9    1.446
N9-C10   1.453
N9-C11   1.454
C11-C12  1.527
C12-C13  1.522
C12-C14  1.524
C8-C15   1.551
C15-C16  1.529
C16-O17  1.411
C15-N18  1.536
N18=O19  1.225
N18-O20  1.219
C15-C21  1.522
C21-C22  1.533
C22-C23  1.526
C22-C5   1.566

angle      value (degrees)
C1-O2-C3   114.6
O2-C3-O4   123.4
O2-C3-C5   110.9
O4-C3-C5   125.6
C3-C5-C6   111.4
C3-C5-C22  109.4
C6-C5-C22  110.6
C5-C6-S7   114.6
C5-C6-C8   113.9
S7-C6-C8   107.7
C6-C8-N9   119.8
C6-C8-C15  110.1
N9-C8-C15  111.7
C8-N9-C10  121.1

## COC(=O)[C@@H]1[C@@H](S)[C@H](N(C)CC(C)C)[C@](CO)([N+](=O)[O-])C[C@H]1C

bond     length (Å)
C1-O2    1.432
O2-C3    1.347
C3=O4    1.203
C3-C5    1.510
C5-C6    1.531
C6-S7    1.829
C6-C8    1.538
C8-N9    1.452
N9-C10   1.457
N9-C11   1.463
C11-C12  1.527
C12-C13  1.522
C12-C14  1.523
C8-C15   1.554
C15-C16  1.529
C16-O17  1.422
C15-N18  1.514
N18=O19  1.225
N18-O20  1.220
C15-C21  1.529
C21-C22  1.523
C22-C23  1.524
C22-C5   1.536

angle      value (degrees)
C1-O2-C3   114.4
O2-C3-O4   123.2
O2-C3-C5   111.4
O4-C3-C5   125.4
C3-C5-C6   112.1
C3-C5-C22  109.8
C6-C5-C22  111.0
C5-C6-S7   111.0
C5-C6-C8   110.8
S7-C6-C8   106.5
C6-C8-N9   116.0
C6-C8-C15  112.9
N9-C8-C15  110.9
C8-N9-C10  117.7

## COC(=O)[C@@H]1[C@H](S)[C@@H](N(C)CC(C)C)[C@@](CO)([N+](=O)[O-])C[C@@H]1C

bond     length (Å)
C1-O2    1.434
O2-C3    1.345
C3=O4    1.204
C3-C5    1.516
C5-C6    1.538
C6-S7    1.830
C6-C8    1.537
C8-N9    1.459
N9-C10   1.456
N9-C11   1.459
C11-C12  1.527
C12-C13  1.522
C12-C14  1.524
C8-C15   1.550
C15-C16  1.538
C16-O17  1.417
C15-N18  1.516
N18=O19  1.226
N18-O20  1.219
C15-C21  1.529
C21-C22  1.524
C22-C23  1.524
C22-C5   1.538

angle      value (degrees)
C1-O2-C3   114.4
O2-C3-O4   123.1
O2-C3-C5   112.9
O4-C3-C5   124.0
C3-C5-C6   113.5
C3-C5-C22  113.0
C6-C5-C22  111.5
C5-C6-S7   110.6
C5-C6-C8   114.6
S7-C6-C8   107.0
C6-C8-N9   116.1
C6-C8-C15  113.4
N9-C8-C15  109.8
C8-N9-C10  118.0